Enthalpies of homolysis, computed (isolated molecules, 298.15 K, ±0.02 eV):

O=[N+]([O-])c1c[nH]c(CO)n1:

bond: radicals formed, enthalpy of homolysis (eV)
- C-C: O=[N+]([O-])c1c[nH][c]n1 + [CH2]O, 4.692
- C-O: [CH2]c1nc([N+](=O)[O-])c[nH]1 + [OH], 3.606
- C-H: O=[N+]([O-])c1[c][nH]c(CO)n1 + [H], 5.331
- N-H: O=[N+]([O-])C1=C[N]C(CO)=N1 + [H], 4.300
- C-H: O=[N+]([O-])c1c[nH]c([CH]O)n1 + [H], 3.686
- O-H: [O]Cc1nc([N+](=O)[O-])c[nH]1 + [H], 4.584
- C-N: O=[N+][O-] + OCc1n[c]c[nH]1, 3.331

O=[N+]([O-])c1c[nH]c(Cc2ccccc2)n1:

- C-C: O=[N+]([O-])c1c[nH][c]n1 + [CH2]c1ccccc1, 4.348
- C-C: [CH2]c1nc([N+](=O)[O-])c[nH]1 + [c]1ccccc1, 4.028
- C-H: O=[N+]([O-])c1[c][nH]c(Cc2ccccc2)n1 + [H], 5.321
- N-H: O=[N+]([O-])C1=C[N]C(Cc2ccccc2)=N1 + [H], 4.281
- C-H: O=[N+]([O-])c1c[nH]c([CH]c2ccccc2)n1 + [H], 3.633
- C-H: O=[N+]([O-])c1c[nH]c(Cc2[c]cccc2)n1 + [H], 4.887
- C-H: O=[N+]([O-])c1c[nH]c(Cc2c[c]ccc2)n1 + [H], 4.899
- C-H: O=[N+]([O-])c1c[nH]c(Cc2cc[c]cc2)n1 + [H], 4.909
- C-N: O=[N+][O-] + [c]1c[nH]c(Cc2ccccc2)n1, 3.330

O=[N+]([O-])c1c[nH]c(Cl)n1:

- C-Cl: O=[N+]([O-])c1c[nH][c]n1 + [Cl], 4.290
- C-H: O=[N+]([O-])c1[c][nH]c(Cl)n1 + [H], 5.338
- N-H: O=[N+]([O-])C1=C[N]C(Cl)=N1 + [H], 4.175
- C-N: O=[N+][O-] + Clc1n[c]c[nH]1, 3.259

O=[N+]([O-])c1c[nH]c(O)n1:

- C-O: O=[N+]([O-])c1c[nH][c]n1 + [OH], 5.239
- C-H: O=[N+]([O-])c1[c][nH]c(O)n1 + [H], 5.346
- N-H: O=[N+]([O-])C1=C[N]C(O)=N1 + [H], 3.965
- O-H: [O]c1nc([N+](=O)[O-])c[nH]1 + [H], 3.566
- C-N: O=[N+][O-] + Oc1n[c]c[nH]1, 3.331

O=[N+]([O-])c1c[nH]c(S)n1:

- C-S: O=[N+]([O-])c1c[nH][c]n1 + [SH], 4.010
- C-H: O=[N+]([O-])c1[c][nH]c(S)n1 + [H], 5.333
- N-H: O=[N+]([O-])C1=C[N]C(S)=N1 + [H], 3.916
- S-H: O=[N+]([O-])c1c[nH]c([S])n1 + [H], 3.402
- C-N: O=[N+][O-] + Sc1n[c]c[nH]1, 3.293

O=[N+]([O-])c1c[nH]c([N+](=O)[O-])n1:

- C-H: O=[N+]([O-])c1[c][nH]c([N+](=O)[O-])n1 + [H], 5.358
- N-H: O=[N+]([O-])C1=C[N]C([N+](=O)[O-])=N1 + [H], 4.586
- C-N: O=[N+][O-] + O=[N+]([O-])c1n[c]c[nH]1, 3.174
- C-N: O=[N+]([O-])c1c[nH][c]n1 + O=[N+][O-], 3.095

O=[N+]([O-])c1nc(-c2ccccc2)c[nH]1:

- C-C: O=[N+]([O-])c1n[c]c[nH]1 + [c]1ccccc1, 5.450
- C-H: O=[N+]([O-])c1nc(-c2[c]cccc2)c[nH]1 + [H], 4.969
- C-H: O=[N+]([O-])c1nc(-c2c[c]ccc2)c[nH]1 + [H], 4.893
- C-H: O=[N+]([O-])c1nc(-c2cc[c]cc2)c[nH]1 + [H], 4.903
- C-H: O=[N+]([O-])c1nc(-c2ccccc2)[c][nH]1 + [H], 5.220
- N-H: O=[N+]([O-])C1=NC(c2ccccc2)=C[N]1 + [H], 4.073
- C-N: O=[N+][O-] + [c]1nc(-c2ccccc2)c[nH]1, 3.201

O=[N+]([O-])c1nc(Br)c[nH]1:

- C-Br: O=[N+]([O-])c1n[c]c[nH]1 + [Br], 3.664
- C-H: O=[N+]([O-])c1nc(Br)[c][nH]1 + [H], 5.311
- N-H: O=[N+]([O-])C1=NC(Br)=C[N]1 + [H], 4.230
- C-N: O=[N+][O-] + Brc1c[nH][c]n1, 3.167